Tautomeric equilibria (computed, isolated molecules, 298.15 K, ±0.2 kcal/mol)

tautomer A	tautomer B	ΔH (A to B) (kcal/mol)	ΔG (A to B) (kcal/mol)	B at equilibrium (%)
O=NCCO	OCC=NO	-14.4	-14.7	>99